Relaxed molecules, computed positions (Å). Atoms in the order of the SMILES, hydrogens last

## C#CCCC(=O)O/N=C/c1ccccc1

Bonds of each atom but hydrogen, with their lengths:
C1: C2 1.205, H16 1.061
C2: C1 1.205, C3 1.463
C3: C2 1.463, C4 1.525, H17 1.090, H18 1.089
C4: C3 1.525, C5 1.505, H19 1.089, H20 1.088
C5: C4 1.505, O6 1.197, O7 1.370
O6: C5 1.197
O7: C5 1.370, N8 1.411
N8: O7 1.411, C9 1.277
C9: N8 1.277, C10 1.462, H21 1.087
C10: C9 1.462, C11 1.400, C15 1.395
C11: C10 1.400, C12 1.385, H22 1.080
C12: C11 1.385, C13 1.395, H23 1.081
C13: C12 1.395, C14 1.389, H24 1.081
C14: C13 1.389, C15 1.389, H25 1.081
C15: C10 1.395, C14 1.389, H26 1.083

Double bonds: C5=O6, N8=C9
Triple bond: C1#C2
Aromatic bonds: C10:C11, C10:C15, C11:C12, C12:C13, C13:C14, C14:C15

Angles: C1–C2–C3 179°, C2–C3–C4 111°, C3–C4–C5 110°, C4–C5–O6 125°, C4–C5–O7 118°, O6–C5–O7 117°, C5–O7–N8 114°, O7–N8–C9 109°, N8–C9–C10 121°, C9–C10–C11 122°, C9–C10–C15 119°, C11–C10–C15 120°, C10–C11–C12 120°, C11–C12–C13 120°, C12–C13–C14 120°, C13–C14–C15 120°, C10–C15–C14 120°

atom,x (Å),y (Å),z (Å)
C1,-3.761,-2.178,3.146
C2,-2.656,-2.575,2.875
C3,-1.310,-3.027,2.524
C4,-0.633,-2.041,1.578
C5,0.750,-2.519,1.224
O6,1.251,-3.529,1.626
O7,1.498,-1.744,0.378
N8,0.840,-0.571,-0.047
C9,1.617,0.085,-0.820
C10,1.190,1.352,-1.411
C11,-0.075,1.897,-1.162
C12,-0.436,3.100,-1.745
C13,0.455,3.773,-2.581
C14,1.711,3.236,-2.831
C15,2.077,2.029,-2.248
H16,-4.736,-1.840,3.392
H17,-1.362,-4.011,2.059
H18,-0.712,-3.145,3.426
H19,-1.209,-1.913,0.663
H20,-0.565,-1.050,2.023
H21,2.611,-0.293,-1.047
H22,-0.760,1.370,-0.515
H23,-1.414,3.518,-1.551
H24,0.168,4.712,-3.033
H25,2.404,3.755,-3.478
H26,3.055,1.607,-2.441

## NC(=S)Cc1ccc([N+](=O)[O-])cc1

Bonds of each atom but hydrogen, with their lengths:
N1: C2 1.341, H14 1.006, H15 1.004
C2: N1 1.341, S3 1.642, C4 1.519
S3: C2 1.642
C4: C2 1.519, C5 1.506, H16 1.092, H17 1.086
C5: C4 1.506, C6 1.398, C13 1.394
C6: C5 1.398, C7 1.387, H18 1.081
C7: C6 1.387, C8 1.388, H19 1.079
C8: C7 1.388, N9 1.467, C12 1.384
N9: C8 1.467, O10 1.222, O11 1.222
O10: N9 1.222
O11: N9 1.222
C12: C8 1.384, C13 1.389, H20 1.079
C13: C5 1.394, C12 1.389, H21 1.083

Double bonds: C2=S3, N9=O10
Aromatic bonds: C5:C6, C5:C13, C6:C7, C7:C8, C8:C12, C12:C13

Angles: N1–C2–S3 123°, N1–C2–C4 115°, S3–C2–C4 122°, C2–C4–C5 114°, C4–C5–C6 120°, C4–C5–C13 121°, C6–C5–C13 119°, C5–C6–C7 121°, C6–C7–C8 118°, C7–C8–N9 119°, C7–C8–C12 122°, N9–C8–C12 119°, C8–N9–O10 118°, C8–N9–O11 118°, O10–N9–O11 125°, C8–C12–C13 118°, C5–C13–C12 121°

atom,x (Å),y (Å),z (Å)
N1,1.666,1.338,-1.866
C2,2.548,0.957,-0.930
S3,3.965,1.741,-0.661
C4,2.162,-0.299,-0.168
C5,0.696,-0.373,0.167
C6,0.176,0.434,1.183
C7,-1.178,0.416,1.481
C8,-2.007,-0.420,0.745
N9,-3.442,-0.443,1.050
O10,-4.151,-1.179,0.380
O11,-3.840,0.278,1.953
C12,-1.526,-1.235,-0.265
C13,-0.166,-1.205,-0.546
H14,1.858,2.169,-2.399
H15,0.761,0.908,-1.937
H16,2.444,-1.153,-0.788
H17,2.770,-0.335,0.731
H18,0.838,1.083,1.739
H19,-1.597,1.032,2.262
H20,-2.207,-1.874,-0.805
H21,0.231,-1.841,-1.327